Calculated bond strengths (gas phase, 298.15 K, machine-learned potential, ±1.7 kJ/mol)

O=C(CBr)OCS:

{"bond": "C-Br", "radicals_formed": "[CH2]C(=O)OCS + [Br] (bromine atom)", "bond_dissociation_enthalpy_kj_per_mol": 261.8}
{"bond": "C-S", "radicals_formed": "[CH2]OC(=O)CBr + [SH] (sulfanyl radical)", "bond_dissociation_enthalpy_kj_per_mol": 312.3}
{"bond": "C-O", "radicals_formed": "[O]C(=O)CBr + [CH2]S", "bond_dissociation_enthalpy_kj_per_mol": 349.8}
{"bond": "S-H", "radicals_formed": "O=C(CBr)OC[S] + [H] (hydrogen atom)", "bond_dissociation_enthalpy_kj_per_mol": 367.7}
{"bond": "C-C", "radicals_formed": "O=[C]OCS + [CH2]Br", "bond_dissociation_enthalpy_kj_per_mol": 375.5}
{"bond": "C-H", "radicals_formed": "O=C([CH]Br)OCS + [H] (hydrogen atom)", "bond_dissociation_enthalpy_kj_per_mol": 388.5}
{"bond": "C-H", "radicals_formed": "O=C(CBr)O[CH]S + [H] (hydrogen atom)", "bond_dissociation_enthalpy_kj_per_mol": 405.7}
{"bond": "C-O", "radicals_formed": "O=[C]CBr + [O]CS", "bond_dissociation_enthalpy_kj_per_mol": 405.7}

CC(Cl)Cl:

{"bond": "C-Cl", "radicals_formed": "C[CH]Cl + [Cl] (chlorine atom)", "bond_dissociation_enthalpy_kj_per_mol": 333.1}
{"bond": "C-C", "radicals_formed": "[CH3] (methyl radical) + Cl[CH]Cl", "bond_dissociation_enthalpy_kj_per_mol": 369.6}
{"bond": "C-H", "radicals_formed": "C[C](Cl)Cl + [H] (hydrogen atom)", "bond_dissociation_enthalpy_kj_per_mol": 397.4}
{"bond": "C-H", "radicals_formed": "[CH2]C(Cl)Cl + [H] (hydrogen atom)", "bond_dissociation_enthalpy_kj_per_mol": 430.2}